## Computed reaction enthalpies from bond strengths (isolated molecules, 298.15 K, bond dissociation enthalpies in kJ/mol, from a machine-learned potential, ±3 kJ/mol)

O=C(O)c1cccc(C(=O)OCF)c1 + ammonia (N) -> hydroxylamine (NO) + O=Cc1cccc(C(=O)OCF)c1; broken O-C in O=C(O)c1cccc(C(=O)OCF)c1 460, N-H in ammonia (N) 449; formed O-N in hydroxylamine (NO) 266, C-H in O=Cc1cccc(C(=O)OCF)c1 382; ΔH 909 - 648 = 261 kJ/mol

O=C(OCBr)c1cccc([N+](=O)[O-])c1 + chloromethane (CCl) -> methane (C) + O=C(OCBr)c1cc(Cl)cc([N+](=O)[O-])c1; broken H-C in O=C(OCBr)c1cccc([N+](=O)[O-])c1 477, C-Cl in chloromethane (CCl) 350; formed H-C in methane (C) 438, C-Cl in O=C(OCBr)c1cc(Cl)cc([N+](=O)[O-])c1 395; ΔH 827 - 833 = -6 kJ/mol